# Geometry and vibrations of C=C[C@@H](F)N/C=C/CC(=O)O, C7H10FNO2, calculated (gas phase, Å, at the energy minimum)

21
C=C[C@@H](F)N/C=C/CC(=O)O C7H10FNO2
F -0.520 1.723 1.452
C -2.358 0.396 2.128
H 2.827 0.369 -1.704
C -1.205 0.528 1.183
H 2.532 -1.320 -1.377
N -0.357 -0.594 1.280
C 1.517 -0.541 -3.061
H 1.242 -1.699 0.550
C -2.621 1.261 3.102
H -1.543 0.617 0.149
C 0.979 -0.013 -0.674
H -2.978 -0.476 1.968
C 0.683 -0.790 0.371
H -2.005 2.135 3.253
C 2.039 -0.388 -1.655
H -3.463 1.109 3.761
H -0.184 -0.914 2.218
O 0.402 -0.298 -3.437
H 2.082 -1.038 -4.769
O 2.485 -0.981 -3.894
H 0.448 0.912 -0.846

Frequencies (harmonic, cm-1): 31, 44, 48, 80, 87, 155, 233, 273, 293, 320, 352, 444, 488, 518, 546, 601, 634, 654, 672, 706, 811, 891, 928, 939, 962, 966, 999, 1018, 1083, 1126, 1137, 1156, 1218, 1255, 1302, 1314, 1337, 1353, 1374, 1384, 1421, 1453, 1460, 1534, 1701, 1736, 1821, 3038, 3068, 3094, 3164, 3170, 3184, 3199, 3262, 3615, 3774
Zero-point energy: 439.2 kJ/mol
Entropy at 298.15 K (vibrations below 60 cm^-1 counted as 60): 456.0 J/(mol K)
Rotational constants (GHz): 3.334, 0.379, 0.371